Calculated tautomers (gas phase, 298.15 K, machine-learned potential, ±0.3 kcal/mol)

{"tautomer_a": "C=CCCCC=O", "tautomer_b": "C=CCCC=CO", "delta_h_a_to_b_kcal_per_mol": 9.2, "delta_g_a_to_b_kcal_per_mol": 8.9, "b_at_equilibrium": "<1"}
{"tautomer_a": "C=CCCCCC=O", "tautomer_b": "C=CCCCC=CO", "delta_h_a_to_b_kcal_per_mol": 6.6, "delta_g_a_to_b_kcal_per_mol": 7.5, "b_at_equilibrium": "<1"}